Conformers of C=C(C(=O)O)c1nsnc1Nc1nncn1C(=O)O, computed (isolated molecules, atoms numbered as in the SMILES, hydrogens last, from a machine-learned potential, ±0.4 kJ/mol):

conformer	shape	ΔE (kJ/mol)
1	C1-C2-C3-O4 -165°; C2-C3-O5-H22 -178°; C1-C2-C6-N7 36°; N9-C10-N11-C12 -146°; C10-N11-C12-N13 2°; hydrogen bond N11-H···O18 2.06 Å	0.00
2	C1-C2-C3-O4 177°; C2-C3-O5-H22 179°; C1-C2-C6-N7 -36°; N9-C10-N11-C12 3°; C10-N11-C12-N13 -124°; hydrogen bond N11-H···O4 1.94 Å	1.54
3	C1-C2-C3-O4 179°; C2-C3-O5-H22 179°; C1-C2-C6-N7 -35°; N9-C10-N11-C12 -3°; C10-N11-C12-N13 -120°; hydrogen bond N11-H···O4 1.93 Å	5.51
4	C1-C2-C3-O4 -176°; C2-C3-O5-H22 -179°; C1-C2-C6-N7 40°; N9-C10-N11-C12 -29°; C10-N11-C12-N13 -12°; hydrogen bond N11-H···O4 2.03 Å; hydrogen bond N11-H···O18 2.07 Å	6.93